## Computed bond dissociation enthalpy by substituent (isolated molecules, 298.15 K, machine-learned potential, ±0.5 kcal/mol)

| substituent | molecule | product | bond dissociation enthalpy (kcal/mol) |
| --- | --- | --- | --- |
| chloro | COC(=O)c1cccc(Cl)c1 | COC(=O)c1cc[c]c(Cl)c1 + [H] | 114.6 |
| tert-butyl | COC(=O)c1cccc(C(C)(C)C)c1 | COC(=O)c1cc[c]c(C(C)(C)C)c1 + [H] | 111.5 |
| H | COC(=O)c1ccccc1 | COC(=O)c1cc[c]cc1 + [H] | 112.8 |
| amino | COC(=O)c1cccc(N)c1 | COC(=O)c1cc[c]c(N)c1 + [H] | 113.3 |
| mercapto | COC(=O)c1cccc(S)c1 | COC(=O)c1cc[c]c(S)c1 + [H] | 113.5 |
| methoxycarbonyl | COC(=O)c1cccc(C(=O)OC)c1 | COC(=O)c1[c]ccc(C(=O)OC)c1 + [H] | 114.0 |
| bromo | COC(=O)c1cccc(Br)c1 | COC(=O)c1cc[c]c(Br)c1 + [H] | 114.2 |
| acetamido | COC(=O)c1cccc(NC(C)=O)c1 | COC(=O)c1cc[c]c(NC(C)=O)c1 + [H] | 113.4 |
| methoxy | COC(=O)c1cccc(OC)c1 | COC(=O)c1cc[c]c(OC)c1 + [H] | 113.3 |
| acetyl | COC(=O)c1cccc(C(C)=O)c1 | COC(=O)c1cc[c]c(C(C)=O)c1 + [H] | 112.5 |
| ethyl | CCc1cccc(C(=O)OC)c1 | CCc1[c]ccc(C(=O)OC)c1 + [H] | 112.6 |
| methyl | COC(=O)c1cccc(C)c1 | COC(=O)c1cc[c]c(C)c1 + [H] | 112.6 |
| formyl | COC(=O)c1cccc(C=O)c1 | COC(=O)c1cc[c]c(C=O)c1 + [H] | 113.8 |
| trifluoromethyl | COC(=O)c1cccc(C(F)(F)F)c1 | COC(=O)c1cc[c]c(C(F)(F)F)c1 + [H] | 114.3 |
| acetoxy | COC(=O)c1cccc(OC(C)=O)c1 | COC(=O)c1cc[c]c(OC(C)=O)c1 + [H] | 113.8 |
| methylthio | COC(=O)c1cccc(SC)c1 | COC(=O)c1cc[c]c(SC)c1 + [H] | 113.4 |
| nitro | COC(=O)c1cccc([N+](=O)[O-])c1 | COC(=O)c1cc[c]c([N+](=O)[O-])c1 + [H] | 115.7 |
| benzyl | COC(=O)c1cccc(Cc2ccccc2)c1 | COC(=O)c1cc[c]c(Cc2ccccc2)c1 + [H] | 112.9 |
| fluoro | COC(=O)c1cccc(F)c1 | COC(=O)c1cc[c]c(F)c1 + [H] | 115.3 |
| vinyl | C=Cc1cccc(C(=O)OC)c1 | C=Cc1[c]ccc(C(=O)OC)c1 + [H] | 112.3 |

| substituent | molecule | product | bond dissociation enthalpy (kcal/mol) |
| --- | --- | --- | --- |
| ethynyl | C#CCC(=O)Nc1cccc(C2CC2)c1 | C#CC[C]=O + [NH]c1cccc(C2CC2)c1 | 86.7 |
| trifluoromethyl | O=C(CC(F)(F)F)Nc1cccc(C2CC2)c1 | O=[C]CC(F)(F)F + [NH]c1cccc(C2CC2)c1 | 83.8 |
| carboxy | O=C(O)CC(=O)Nc1cccc(C2CC2)c1 | O=[C]CC(=O)O + [NH]c1cccc(C2CC2)c1 | 87.1 |
| dimethylamino | CN(C)CC(=O)Nc1cccc(C2CC2)c1 | CN(C)C[C]=O + [NH]c1cccc(C2CC2)c1 | 85.5 |
| methylsulfonyl | CS(=O)(=O)CC(=O)Nc1cccc(C2CC2)c1 | CS(=O)(=O)C[C]=O + [NH]c1cccc(C2CC2)c1 | 88.8 |
| methylthio | CSCC(=O)Nc1cccc(C2CC2)c1 | CSC[C]=O + [NH]c1cccc(C2CC2)c1 | 86.1 |
| acetyl | CC(=O)CC(=O)Nc1cccc(C2CC2)c1 | CC(=O)C[C]=O + [NH]c1cccc(C2CC2)c1 | 86.7 |
| H | CC(=O)Nc1cccc(C2CC2)c1 | C[C]=O + [NH]c1cccc(C2CC2)c1 | 83.3 |
| acetamido | CC(=O)NCC(=O)Nc1cccc(C2CC2)c1 | CC(=O)NC[C]=O + [NH]c1cccc(C2CC2)c1 | 87.5 |
| methyl | CCC(=O)Nc1cccc(C2CC2)c1 | CC[C]=O + [NH]c1cccc(C2CC2)c1 | 83.0 |
| chloro | O=C(CCl)Nc1cccc(C2CC2)c1 | O=[C]CCl + [NH]c1cccc(C2CC2)c1 | 86.0 |
| nitro | O=C(C[N+](=O)[O-])Nc1cccc(C2CC2)c1 | O=[C]C[N+](=O)[O-] + [NH]c1cccc(C2CC2)c1 | 86.8 |
| carbamoyl | NC(=O)CC(=O)Nc1cccc(C2CC2)c1 | NC(=O)C[C]=O + [NH]c1cccc(C2CC2)c1 | 87.0 |
| aminomethyl | NCCC(=O)Nc1cccc(C2CC2)c1 | NCC[C]=O + [NH]c1cccc(C2CC2)c1 | 84.6 |
| bromo | O=C(CBr)Nc1cccc(C2CC2)c1 | O=[C]CBr + [NH]c1cccc(C2CC2)c1 | 84.8 |
| formyl | O=CCC(=O)Nc1cccc(C2CC2)c1 | O=[C]CC=O + [NH]c1cccc(C2CC2)c1 | 86.2 |
| acetoxy | CC(=O)OCC(=O)Nc1cccc(C2CC2)c1 | CC(=O)OC[C]=O + [NH]c1cccc(C2CC2)c1 | 85.0 |
| cyclopropyl | O=C(CC1CC1)Nc1cccc(C2CC2)c1 | O=[C]CC1CC1 + [NH]c1cccc(C2CC2)c1 | 83.4 |
| isopropyl | CC(C)CC(=O)Nc1cccc(C2CC2)c1 | CC(C)C[C]=O + [NH]c1cccc(C2CC2)c1 | 83.5 |
| fluoro | O=C(CF)Nc1cccc(C2CC2)c1 | O=[C]CF + [NH]c1cccc(C2CC2)c1 | 87.1 |

| substituent | molecule | product | bond dissociation enthalpy (kcal/mol) |
| --- | --- | --- | --- |
| trifluoromethyl | CC(=O)OCCC(C)C(F)(F)F | CC(=O)O[CH]CC(C)C(F)(F)F + [H] | 97.8 |
| carboxy | CC(=O)OCCC(C)C(=O)O | CC(=O)O[CH]CC(C)C(=O)O + [H] | 98.4 |
| formyl | CC(=O)OCCC(C)C=O | CC(=O)O[CH]CC(C)C=O + [H] | 98.0 |
| phenyl | CC(=O)OCCC(C)c1ccccc1 | CC(=O)O[CH]CC(C)c1ccccc1 + [H] | 97.7 |
| ethyl | CCC(C)CCOC(C)=O | CCC(C)C[CH]OC(C)=O + [H] | 97.5 |
| methylthio | CSC(C)CCOC(C)=O | CSC(C)C[CH]OC(C)=O + [H] | 98.2 |
| ethynyl | C#CC(C)CCOC(C)=O | C#CC(C)C[CH]OC(C)=O + [H] | 98.3 |
| acetoxy | CC(=O)OCCC(C)OC(C)=O | CC(=O)O[CH]CC(C)OC(C)=O + [H] | 100.0 |
| tert-butyl | CC(=O)OCCC(C)C(C)(C)C | CC(=O)O[CH]CC(C)C(C)(C)C + [H] | 97.7 |
| isopropyl | CC(=O)OCCC(C)C(C)C | CC(=O)O[CH]CC(C)C(C)C + [H] | 97.3 |
| acetyl | CC(=O)OCCC(C)C(C)=O | CC(=O)O[CH]CC(C)C(C)=O + [H] | 98.6 |
| methylsulfonyl | CC(=O)OCCC(C)S(C)(=O)=O | CC(=O)O[CH]CC(C)S(C)(=O)=O + [H] | 98.0 |
| chloro | CC(=O)OCCC(C)Cl | CC(=O)O[CH]CC(C)Cl + [H] | 98.7 |
| dimethylamino | CC(=O)OCCC(C)N(C)C | CC(=O)O[CH]CC(C)N(C)C + [H] | 98.5 |
| hydroxymethyl | CC(=O)OCCC(C)CO | CC(=O)O[CH]CC(C)CO + [H] | 97.7 |
| mercapto | CC(=O)OCCC(C)S | CC(=O)O[CH]CC(C)S + [H] | 98.9 |
| acetamido | CC(=O)NC(C)CCOC(C)=O | CC(=O)NC(C)C[CH]OC(C)=O + [H] | 100.0 |
| vinyl | C=CC(C)CCOC(C)=O | C=CC(C)C[CH]OC(C)=O + [H] | 98.3 |
| bromo | CC(=O)OCCC(C)Br | CC(=O)O[CH]CC(C)Br + [H] | 98.4 |
| fluoro | CC(=O)OCCC(C)F | CC(=O)O[CH]CC(C)F + [H] | 98.6 |